## Enthalpies of isomers, calculated (gas phase, 298.15 K)

### C8H16N2O2S (±0.2 kcal/mol)

isomer                              relative enthalpy (kcal/mol)
CC1(C)O[C@@H](CC(N)=O)C[C@H](N)S1   1.1
CC1(C)O[C@@H](CC(N)=O)C[C@@H](N)S1  0.0

### C11H14 (±0.2 kcal/mol)

isomer              relative enthalpy (kcal/mol)
C/C=C/Cc1ccc(C)cc1  0.0
C/C=C\Cc1ccc(C)cc1  1.2

### C5H10BNO4 (±0.2 kcal/mol)

isomer                 relative enthalpy (kcal/mol)
NC/C(O)=C\C(=O)CB(O)O  3.1
NC/C(O)=C/C(=O)CB(O)O  0.0

### C6H10O2Si (±0.19 kcal/mol)

isomer                   relative enthalpy (kcal/mol)
C=C/C=C(\[SiH3])C(=O)OC  0.0
C=C/C=C(/[SiH3])C(=O)OC  0.6

### C17H30N2O4S (±0.3 kcal/mol)

isomer                                                                   relative enthalpy (kcal/mol)
CC(C)[C@@H]1CCN[C@@H](C=O)[C@@H]1NS(=O)(=O)[C@@H]1CC[C@@H]2COC[C@@H]2C1  0.0
CC(C)[C@@H]1CCN[C@@H](C=O)[C@@H]1NS(=O)(=O)[C@@H]1CC[C@H]2COC[C@H]2C1    5.3
CC(C)[C@@H]1CCN[C@@H](C=O)[C@@H]1NS(=O)(=O)[C@@H]1CC[C@H]2COC[C@@H]2C1   1.5
CC(C)[C@@H]1CCN[C@@H](C=O)[C@H]1NS(=O)(=O)[C@@H]1CC[C@H]2COC[C@@H]2C1    0.7

### C11H13NO2 (±0.6 kcal/mol)

isomer                                  relative enthalpy (kcal/mol)
O=[N+]([O-])[C@@H]1CCC[C@H]1c1ccccc1    45.8
Cc1ccc(N2C[C@@H]2CC(=O)O)cc1            0.1
CC(=O)O[C@@H]1C[C@H]1c1ccc(N)cc1        0.0
CC(=O)C[N@@]1C[C@@H]1Oc1ccccc1          29.9
CC(=O)O[N@@]1C[C@@H]1c1ccc(C)cc1        37.6
CC[C@@H]1C[C@H]1c1ccc([N+](=O)[O-])cc1  65.5
CC(=O)C[C@@H]1C[N@]1Oc1ccccc1           53.5
COC(=O)[C@@H]1C[N@]1Cc1ccccc1           17.2
O=[N+]([O-])[C@@H]1CC[C@H](c2ccccc2)C1  45.2
CC(=O)O[C@@H]1CN1c1ccc(C)cc1            7.7
COC(=O)[C@@H]1CN1c1ccc(C)cc1            13.7
CC(=O)N[C@@H]1C[C@@H]1Oc1ccccc1         9.9

### C4H8FNO2 (±0.18 kcal/mol)

isomer         relative enthalpy (kcal/mol)
CO/C(CCF)=N\O  3.9
CO/C(CCF)=N/O  0.0

### C8H15NO2S (±0.2 kcal/mol)

isomer                                 relative enthalpy (kcal/mol)
CS(=O)(=O)[C@@H]1CC[C@H]2CN[C@H]2C1    0.0
CS(=O)(=O)[C@@H]1CC[C@@H]2CN[C@@H]2C1  3.1
CS(=O)(=O)[C@@H]1CC[C@H]2CN[C@@H]2C1   8.4
CS(=O)(=O)[C@@H]1CC[C@@H]2CN[C@H]2C1   9.7